**Conformers, computed (gas phase, atoms numbered as in the SMILES, hydrogens last, ±0.004 eV)**

CC(=O)[C@@H]1CN[C@@]2(S)[C@H](C1)NCC[C@@H]1CC[C@@H]12

conformer	shape	ΔE (eV)
1	C1-C2-C4-C5 179°; N6-C7-S8-H25 -28°; C2 on C4 axial; S8 on C7 axial; C17 on C7 equatorial; N11 on C9 equatorial	0.000
2	C1-C2-C4-C5 -160°; N6-C7-S8-H25 -28°; C2 on C4 axial; S8 on C7 axial; C17 on C7 equatorial; N11 on C9 equatorial; hydrogen bond N6-H···O3 2.30 Å	0.011
3	C1-C2-C4-C5 -165°; N6-C7-S8-H25 167°; C2 on C4 axial; S8 on C7 axial; C17 on C7 equatorial; N11 on C9 equatorial	0.078
4	C1-C2-C4-C5 -69°; N6-C7-S8-H25 137°	0.206
5	C1-C2-C4-C5 -43°; N6-C7-S8-H25 145°; C2 on C4 axial; S8 on C7 axial; C17 on C7 equatorial; N11 on C9 equatorial	0.235

CC(=O)[C@@H]1CN[C@@]2(S)[C@H](C1)NCC[C@H]1CC[C@@H]12

conformer	shape	ΔE (eV)
1	C1-C2-C4-C5 -90°; N6-C7-S8-H25 163°	0.000
2	C1-C2-C4-C5 -172°; N6-C7-S8-H25 164°	0.025
3	C1-C2-C4-C5 -88°; N6-C7-S8-H25 -24°	0.078
4	C1-C2-C4-C5 -79°; N6-C7-S8-H25 173°	0.125

CC(=O)[C@@H]1CN[C@@H]2[C@H](N)CN[C@@]23CCCCC[C@]13Br

conformer	shape	ΔE (eV)
1	C1-C2-C4-C5 -117°; C7-C8-N9-H29 79°; C2 on C4 axial; C8 on C7 equatorial; N11 on C12 axial; C13 on C12 equatorial; C17 on C18 equatorial; Br19 on C18 axial; hydrogen bond N11-H···O3 1.92 Å	0.000
2	C1-C2-C4-C5 -168°; C7-C8-N9-H29 -37°; C2 on C4 axial; C8 on C7 equatorial; N11 on C12 axial; C13 on C12 equatorial; C17 on C18 equatorial; Br19 on C18 axial; hydrogen bond N6-H···O3 2.13 Å	0.010
3	C1-C2-C4-C5 -97°; C7-C8-N9-H29 -48°; C2 on C4 axial; C8 on C7 equatorial; N11 on C12 axial; C13 on C12 equatorial; C17 on C18 equatorial; Br19 on C18 axial; hydrogen bond N11-H···O3 1.89 Å	0.050
4	C1-C2-C4-C5 -54°; C7-C8-N9-H29 82°	0.181

CC(=O)[C@@H]1CN[C@H]2C[C@@](C)(C(=O)N[C@@H]3CCCCN3)CCC[C@H]2C1

conformer	shape	ΔE (eV)
1	C1-C2-C4-C5 -178°; C8-C9-C11-O12 -97°; C9-C11-N13-C14 -163°; C11-N13-C14-C15 -175°; hydrogen bond N13-H···N6 2.05 Å	0.000
2	C1-C2-C4-C5 -177°; C8-C9-C11-O12 138°; C9-C11-N13-C14 -167°; C11-N13-C14-C15 -172°	0.219
3	C1-C2-C4-C5 -176°; C8-C9-C11-O12 163°; C9-C11-N13-C14 -177°; C11-N13-C14-C15 -80°	0.221
4	C1-C2-C4-C5 -157°; C8-C9-C11-O12 -164°; C9-C11-N13-C14 174°; C11-N13-C14-C15 -86°	0.306
5	C1-C2-C4-C5 -63°; C8-C9-C11-O12 -135°; C9-C11-N13-C14 -175°; C11-N13-C14-C15 -75°	0.321

CC(=O)[C@@H]1CN[C@H]2C[C@@](C)(C(=O)N[C@H]3CCCCN3)CCC[C@@H]2C1

conformer	shape	ΔE (eV)
1	C1-C2-C4-C5 -158°; C8-C9-C11-O12 143°; C9-C11-N13-C14 178°; C11-N13-C14-C15 170°; C2 on C4 equatorial; C8 on C7 equatorial; C22 on C23 equatorial; N13 on C14 equatorial	0.000
2	C1-C2-C4-C5 -153°; C8-C9-C11-O12 -22°; C9-C11-N13-C14 178°; C11-N13-C14-C15 100°; C2 on C4 equatorial; C8 on C7 equatorial; C22 on C23 equatorial; N13 on C14 equatorial	0.009
3	C1-C2-C4-C5 -55°; C8-C9-C11-O12 146°; C9-C11-N13-C14 -168°; C11-N13-C14-C15 80°; C2 on C4 equatorial; C8 on C7 equatorial; C22 on C23 equatorial; N13 on C14 equatorial	0.052
4	C1-C2-C4-C5 -88°; C8-C9-C11-O12 138°; C9-C11-N13-C14 174°; C11-N13-C14-C15 65°	0.174

CC(=O)[C@@H]1CN[C@@H]2CCC[C@H]21

conformer	shape	ΔE (eV)
1	C1-C2-C4-C5 -157°	0.000
2	C1-C2-C4-C5 -85°	0.015
3	C1-C2-C4-C5 71°	0.040
4	C1-C2-C4-C5 46°	0.076